Conformers (computed, isolated molecules, atoms numbered as in the SMILES, hydrogens last, from a machine-learned potential, ±0.004 eV):

COC(=O)[C@@H]1CN(C)C[C@@H]2SC[C@H]21

| conformer | shape | ΔE (eV) |
| --- | --- | --- |
| 1 | C1-O2-C3-O4 0°; O2-C3-C5-C6 178°; C3 on C5 equatorial; C8 on N7 equatorial; S11 on C10 equatorial; C12 on C13 equatorial | 0.000 |
| 2 | C1-O2-C3-O4 0°; O2-C3-C5-C6 -61°; C3 on C5 equatorial; C8 on N7 equatorial; S11 on C10 equatorial; C12 on C13 equatorial | 0.001 |
| 3 | C1-O2-C3-O4 -1°; O2-C3-C5-C6 -78°; C3 on C5 equatorial; C8 on N7 axial; S11 on C10 equatorial; C12 on C13 equatorial | 0.083 |
| 4 | C1-O2-C3-O4 0°; O2-C3-C5-C6 -168°; C3 on C5 equatorial; C8 on N7 axial; S11 on C10 equatorial; C12 on C13 equatorial | 0.105 |
| 5 | C1-O2-C3-O4 0°; O2-C3-C5-C6 165° | 0.157 |

CC(=O)Oc1cocc1CO

| conformer | shape | ΔE (eV) |
| --- | --- | --- |
| 1 | C1-C2-O4-C5 177°; C2-O4-C5-C6 -123°; C8-C9-C10-O11 85°; C9-C10-O11-H19 55°; hydrogen bond O11-H···O3 2.00 Å | 0.000 |
| 2 | C1-C2-O4-C5 -173°; C2-O4-C5-C6 -103°; C8-C9-C10-O11 131°; C9-C10-O11-H19 -38° | 0.050 |
| 3 | C1-C2-O4-C5 -179°; C2-O4-C5-C6 -4°; C8-C9-C10-O11 109°; C9-C10-O11-H19 -51° | 0.051 |
| 4 | C1-C2-O4-C5 -180°; C2-O4-C5-C6 0°; C8-C9-C10-O11 0°; C9-C10-O11-H19 179° | 0.089 |
| 5 | C1-C2-O4-C5 -180°; C2-O4-C5-C6 0°; C8-C9-C10-O11 54°; C9-C10-O11-H19 51° | 0.101 |

CC(C)[C@@H]1CN[C@@H]2OCC[C@@H]2C1

| conformer | shape | ΔE (eV) |
| --- | --- | --- |
| 1 | C1-C2-C4-C5 178°; C2 on C4 equatorial; O8 on C7 axial; C10 on C11 equatorial | 0.000 |
| 2 | C1-C2-C4-C5 64°; C2 on C4 equatorial; O8 on C7 axial; C10 on C11 equatorial | 0.013 |
| 3 | C1-C2-C4-C5 179°; C2 on C4 equatorial; O8 on C7 axial; C10 on C11 equatorial | 0.146 |
| 4 | C1-C2-C4-C5 65°; C2 on C4 equatorial; O8 on C7 axial; C10 on C11 equatorial | 0.153 |
| 5 | C1-C2-C4-C5 -55° | 0.219 |